## Bonds broken and formed, computed (isolated molecules, 298.15 K, bond dissociation enthalpies in kJ/mol, ±2 kJ/mol)

COc1cccc2cc[nH]c12 + C → CC + Oc1cccc2cc[nH]c12; broken C-O in COc1cccc2cc[nH]c12 241.1, C-H in C 438.0; formed C-C in CC 376.5, O-H in Oc1cccc2cc[nH]c12 334.0; ΔH 679.1 - 710.5 = -31.4 kJ/mol

CS(=O)(=O)NCO + F → O=S(=O)(CF)NCO + [H][H]; broken C-H in CS(=O)(=O)NCO 436.2, F-H in F 570.3; formed C-F in O=S(=O)(CF)NCO 454.9, H-H in [H][H] 435.4; ΔH 1006.5 - 890.3 = 116.2 kJ/mol